# Calculated enthalpies of isomers (gas phase, 298.15 K)

## C5H9NO2 (±0.18 kcal/mol)

| isomer | relative enthalpy (kcal/mol) |
| --- | --- |
| CC(=O)[C@H]1C[N@]1CO | 0.0 |
| CC(=O)[C@H]1C[N@@]1CO | 0.1 |

## C12H13NO (±0.6 kcal/mol)

| isomer | relative enthalpy (kcal/mol) |
| --- | --- |
| Nc1ccc([C@H]2CC=CC(=O)C2)cc1 | 0.0 |
| CC(C)c1cccc(C(=O)CC#N)c1 | 0.2 |
| Cc1ccc(C[C@H](C#N)CC=O)cc1 | 4.5 |
| C=CC[C@H](C#N)c1ccc(OC)cc1 | 26.3 |
| C#CC[C@H](Cc1ccc(C)cc1)N=O | 84.5 |

## C10H9BrN2O2 (±0.2 kcal/mol)

| isomer | relative enthalpy (kcal/mol) |
| --- | --- |
| Nc1ccc([C@H]2C(=O)NC(=O)[C@@H]2Br)cc1 | 0.0 |
| Nc1ccc([C@H]2C(=O)NC(=O)[C@H]2Br)cc1 | 1.0 |

## C7H11F3O (±0.2 kcal/mol)

| isomer | relative enthalpy (kcal/mol) |
| --- | --- |
| OC[C@H]1CC[C@@H](C(F)(F)F)C1 | 0.0 |
| OC[C@H]1CC[C@H](C(F)(F)F)C1 | 0.0 |